Calculated bond strengths (isolated molecules, 298.15 K, ±0.5 kcal/mol):

CSC(CNC(C)=O)C(=O)NCO:

| bond | radicals formed | bond dissociation enthalpy (kcal/mol) |
| --- | --- | --- |
| C-S | methyl radical ([CH3]) + CC(=O)NCC([S])C(=O)NCO | 74.9 |
| C-S | C[S] + CC(=O)NC[CH]C(=O)NCO | 68.6 |
| C-C | CS[CH]C(=O)NCO + [CH2]NC(C)=O | 73.7 |
| C-N | [CH2]C(SC)C(=O)NCO + CC([NH])=O | 97.1 |
| C-N | CSC(C[NH])C(=O)NCO + acetyl radical (C[C]=O) | 99.6 |
| C-C | CSC(CN[C]=O)C(=O)NCO + methyl radical ([CH3]) | 89.3 |
| C-C | CS[CH]CNC(C)=O + O=[C]NCO | 85.3 |
| C-N | CSC([C]=O)CNC(C)=O + [NH]CO | 101.6 |
| C-N | CSC(CNC(C)=O)C([NH])=O + [CH2]O | 99.9 |
| C-O | [CH2]NC(=O)C(CNC(C)=O)SC + hydroxyl radical ([OH]) | 92.1 |
| C-H | [CH2]SC(CNC(C)=O)C(=O)NCO + hydrogen atom ([H]) | 94.7 |
| C-H | CS[C](CNC(C)=O)C(=O)NCO + hydrogen atom ([H]) | 85.0 |
| C-H | CSC([CH]NC(C)=O)C(=O)NCO + hydrogen atom ([H]) | 93.6 |
| N-H | CSC(C[N]C(C)=O)C(=O)NCO + hydrogen atom ([H]) | 110.4 |
| C-H | [CH2]C(=O)NCC(SC)C(=O)NCO + hydrogen atom ([H]) | 98.6 |
| N-H | CSC(CNC(C)=O)C(=O)[N]CO + hydrogen atom ([H]) | 110.2 |
| C-H | CSC(CNC(C)=O)C(=O)N[CH]O + hydrogen atom ([H]) | 92.6 |
| O-H | CSC(CNC(C)=O)C(=O)NC[O] + hydrogen atom ([H]) | 107.4 |

CSc1nc[nH]n1:

| bond | radicals formed | bond dissociation enthalpy (kcal/mol) |
| --- | --- | --- |
| C-S | methyl radical ([CH3]) + [S]c1nc[nH]n1 | 71.9 |
| C-S | C[S] + [c]1nc[nH]n1 | 93.0 |
| C-H | [CH2]Sc1nc[nH]n1 + hydrogen atom ([H]) | 95.3 |
| C-H | CSc1n[c][nH]n1 + hydrogen atom ([H]) | 118.2 |
| N-H | CSC1=N[N]C=N1 + hydrogen atom ([H]) | 96.8 |

CC(=O)Nc1cocc1OC(C)=O:

| bond | radicals formed | bond dissociation enthalpy (kcal/mol) |
| --- | --- | --- |
| C-C | methyl radical ([CH3]) + CC(=O)Oc1cocc1N[C]=O | 89.7 |
| C-N | acetyl radical (C[C]=O) + CC(=O)Oc1cocc1[NH] | 82.2 |
| C-N | CC([NH])=O + CC(=O)Oc1[c]coc1 | 117.2 |
| C-O | CC(=O)Nc1[c]coc1 + CC([O])=O | 105.1 |
| C-O | CC(=O)Nc1cocc1[O] + acetyl radical (C[C]=O) | 68.3 |
| C-C | CC(=O)Nc1cocc1O[C]=O + methyl radical ([CH3]) | 95.9 |
| C-H | [CH2]C(=O)Nc1cocc1OC(C)=O + hydrogen atom ([H]) | 97.8 |
| N-H | CC(=O)[N]c1cocc1OC(C)=O + hydrogen atom ([H]) | 95.1 |
| C-H | CC(=O)Nc1[c]occ1OC(C)=O + hydrogen atom ([H]) | 121.7 |
| C-H | CC(=O)Nc1co[c]c1OC(C)=O + hydrogen atom ([H]) | 121.2 |
| C-H | [CH2]C(=O)Oc1cocc1NC(C)=O + hydrogen atom ([H]) | 98.2 |

CC(=O)OC(C)(C)C[N+](=O)[O-]:

| bond | radicals formed | bond dissociation enthalpy (kcal/mol) |
| --- | --- | --- |
| C-C | methyl radical ([CH3]) + CC(C)(C[N+](=O)[O-])O[C]=O | 94.6 |
| C-O | acetyl radical (C[C]=O) + CC(C)([O])C[N+](=O)[O-] | 99.8 |
| C-O | CC([O])=O + C[C](C)C[N+](=O)[O-] | 86.3 |
| C-C | C[C](C[N+](=O)[O-])OC(C)=O + methyl radical ([CH3]) | 88.0 |
| C-C | C[C](C)OC(C)=O + [CH2][N+](=O)[O-] | 88.7 |
| C-H | [CH2]C(=O)OC(C)(C)C[N+](=O)[O-] + hydrogen atom ([H]) | 98.9 |
| C-H | [CH2]C(C)(C[N+](=O)[O-])OC(C)=O + hydrogen atom ([H]) | 102.9 |
| C-H | CC(=O)OC(C)(C)[CH][N+](=O)[O-] + hydrogen atom ([H]) | 98.6 |
| C-N | [CH2]C(C)(C)OC(C)=O + O=[N+][O-] | 61.7 |